**Isomers, computed (gas phase, 298.15 K, machine-learned potential, ±1.3 kJ/mol)**

C14H14BrFN4:

| isomer | ΔH relative to the lowest isomer listed (kJ/mol) |
| --- | --- |
| F[C@@H]1[C@@H](/N=C\c2cncc3cncnc23)CCC[C@@H]1Br | 24.1 |
| F[C@@H]1[C@H](Br)CCC[C@@H]1/N=C/c1cncc2cncnc12 | 8.6 |
| F[C@@H]1[C@@H](/N=C/c2cncc3cncnc23)CCC[C@@H]1Br | 1.6 |
| F[C@@H]1[C@@H](Br)CCC[C@H]1/N=C/c1cncc2cncnc12 | 0.0 |

C16H18ClF4NOS:

| isomer | ΔH relative to the lowest isomer listed (kJ/mol) |
| --- | --- |
| FC(F)c1ccncc1CS[C@@H]1CC[C@]2(Cl)OC(F)(F)CC[C@@H]2C1 | 27.7 |
| FC(F)c1ccncc1CS[C@@H]1CC[C@@]2(Cl)OC(F)(F)CC[C@H]2C1 | 7.8 |
| FC(F)c1ccncc1CS[C@@H]1CC[C@]2(Cl)OC(F)(F)CC[C@H]2C1 | 3.0 |
| FC(F)c1ccncc1CS[C@@H]1CC[C@@]2(Cl)OC(F)(F)CC[C@@H]2C1 | 0.0 |